Bond dissociation enthalpy by substituent, calculated (isolated molecules, 298.15 K, ±0.02 eV)

substituent: molecule, product, bond dissociation enthalpy (eV)
- tert-butyl: CC(C)(C)c1ccc(N)cc1, CC(C)(C)c1[c]cc(N)cc1 + [H], 4.819
- acetyl: CC(=O)c1ccc(N)cc1, CC(=O)c1[c]cc(N)cc1 + [H], 4.842
- aminomethyl: NCc1ccc(N)cc1, NCc1[c]cc(N)cc1 + [H], 4.865
- ethyl: CCc1ccc(N)cc1, CCc1[c]cc(N)cc1 + [H], 4.868
- methyl: Cc1ccc(N)cc1, Cc1[c]cc(N)cc1 + [H], 4.869
- methoxy: COc1ccc(N)cc1, COc1[c]cc(N)cc1 + [H], 4.876
- propargyl: C#CCc1ccc(N)cc1, C#CCc1[c]cc(N)cc1 + [H], 4.886
- nitro: Nc1ccc([N+](=O)[O-])cc1, Nc1c[c]c([N+](=O)[O-])cc1 + [H], 5.003

- chloro: FCCC(Cl)Cl, FCC[CH]Cl + [Cl], 3.460
- acetoxy: CC(=O)OC(Cl)CCF, CC(=O)O[CH]CCF + [Cl], 3.630
- difluoromethyl: FCCC(Cl)C(F)F, FCC[CH]C(F)F + [Cl], 3.647
- H: FCCCCl, [CH2]CCF + [Cl], 3.695
- methyl: CC(Cl)CCF, C[CH]CCF + [Cl], 3.719
- isopropyl: CC(C)C(Cl)CCF, CC(C)[CH]CCF + [Cl], 3.733

- dimethylamino: CN(C)c1ccc2cccc(Br)c2c1, CN(C)c1c[c]c2cccc(Br)c2c1 + [H], 4.894
- tert-butyl: CC(C)(C)c1ccc2cccc(Br)c2c1, CC(C)(C)c1c[c]c2cccc(Br)c2c1 + [H], 4.895
- cyclopropyl: Brc1cccc2ccc(C3CC3)cc12, Brc1cccc2[c]cc(C3CC3)cc12 + [H], 4.900
- vinyl: C=Cc1ccc2cccc(Br)c2c1, C=Cc1c[c]c2cccc(Br)c2c1 + [H], 4.903
- acetyl: CC(=O)c1ccc2cccc(Br)c2c1, CC(=O)c1c[c]c2cccc(Br)c2c1 + [H], 4.906
- mercapto: Sc1ccc2cccc(Br)c2c1, Sc1c[c]c2cccc(Br)c2c1 + [H], 4.913
- bromo: Brc1ccc2cccc(Br)c2c1, Brc1c[c]c2cccc(Br)c2c1 + [H], 4.915
- fluoro: Fc1ccc2cccc(Br)c2c1, Fc1c[c]c2cccc(Br)c2c1 + [H], 4.927